**Deprotonation enthalpies of CSCC=CCN, computed (gas phase, 298.15 K, ±0.4 kcal/mol)**

ion formed: atom, deprotonation enthalpy (kcal/mol)
CSCC=CC[NH-]: N, 389.0